# Enthalpies of homolysis (calculated, isolated molecules, 298.15 K, some bonds left out, ±0.5 kcal/mol)

## C=CNc1ccncn1

bond: radicals formed | enthalpy of homolysis (kcal/mol)
C-H: C=CNc1[c]cncn1 + [H] | 113.1
C-H: [CH]=CNc1ccncn1 + [H] | 112.8
C-H: C=CNc1ccn[c]n1 + [H] | 108.1
C-H: C=[C]Nc1ccncn1 + [H] | 107.8
C-H: C=CNc1c[c]ncn1 + [H] | 107.3
C-N: [CH]=C + [NH]c1ccncn1 | 98.1
C-N: C=C[NH] + [c]1ccncn1 | 91.5
N-H: C=C[N]c1ccncn1 + [H] | 88.7

## CC(S)O[N+](=O)[O-]

C-H: [CH2]C(S)O[N+](=O)[O-] + [H] | 103.0
S-H: CC([S])O[N+](=O)[O-] + [H] | 88.2
C-O: C[CH]S + [O][N+](=O)[O-] | 77.9
N-O: CC([O])S + O=[N+][O-] | 38.5

## CC(=O)CCC(C)O

O-H: CC(=O)CCC(C)[O] + [H] | 105.3
C-H: [CH2]C(O)CCC(C)=O + [H] | 101.9
C-H: CC(=O)C[CH]C(C)O + [H] | 98.6
C-O: C[CH]CCC(C)=O + [OH] | 96.7
C-H: [CH2]C(=O)CCC(C)O + [H] | 95.9
C-H: C[C](O)CCC(C)=O + [H] | 91.8
C-H: CC(=O)[CH]CC(C)O + [H] | 91.1
C-C: [CH2]CC(C)=O + C[CH]O | 87.2
C-C: [CH2]C(C)=O + [CH2]C(C)O | 85.6
C-C: [CH3] + CC(O)CC[C]=O | 84.6
C-C: CC(=O)CC[CH]O + [CH3] | 84.3
C-C: C[C]=O + [CH2]CC(C)O | 84.0

## C=CN1C=CC=CC1

C-H: C=CN1C=[C]C=CC1 + [H] | 116.4
C-H: [CH]=CN1C=CC=CC1 + [H] | 113.2
C-H: C=CN1C=CC=[C]C1 + [H] | 112.6
C-H: C=CN1C=C[C]=CC1 + [H] | 112.0
C-H: C=CN1[C]=CC=CC1 + [H] | 111.4
C-H: C=[C]N1C=CC=CC1 + [H] | 108.3
C-N: [CH]=C + C1=CC[N]C=C1 | 79.3
C-H: C=CN1[CH]C=CC=C1 + [H] | 69.1

## CP(C)C1CCOC1=O

C-H: [CH2]P(C)C1CCOC1=O + [H] | 98.4
C-H: CP(C)C1[CH]COC1=O + [H] | 96.9
C-H: CP(C)C1C[CH]OC1=O + [H] | 96.3
C-H: CP(C)[C]1CCOC1=O + [H] | 89.0
C-P: [CH3] + C[P]C1CCOC1=O | 74.1
C-P: C[P]C + O=C1[CH]CCO1 | 68.8

## C#CCC(C=C)C(=O)O

C-H: [C]#CCC(C=C)C(=O)O + [H] | 134.0
C-C: [C]#C + [CH2]C(C=C)C(=O)O | 125.5
C-H: [CH]=CC(CC#C)C(=O)O + [H] | 111.5
O-H: C#CCC(C=C)C([O])=O + [H] | 109.8
C-O: C#CCC([C]=O)C=C + [OH] | 109.4
C-H: C#CCC([C]=C)C(=O)O + [H] | 108.8
C-C: C#CC[CH]C(=O)O + [CH]=C | 93.7
C-H: C#C[CH]C(C=C)C(=O)O + [H] | 90.0
C-H: C#CC[C](C=C)C(=O)O + [H] | 80.7
C-C: C#CC[CH]C=C + O=[C]O | 77.1
C-C: C#C[CH2] + C=C[CH]C(=O)O | 58.7

## NC(=O)C(=O)C1CC1

N-H: [NH]C(=O)C(=O)C1CC1 + [H] | 117.0
C-H: NC(=O)C(=O)C1[CH]C1 + [H] | 109.6
C-H: NC(=O)C(=O)[C]1CC1 + [H] | 104.9
C-N: [NH2] + O=[C]C(=O)C1CC1 | 101.5
C-C: NC(=O)[C]=O + [CH]1CC1 | 101.1
C-C: N[C]=O + O=[C]C1CC1 | 80.7

## CC(Br)CC(=O)O

O-H: CC(Br)CC([O])=O + [H] | 110.7
C-O: CC(Br)C[C]=O + [OH] | 109.5
C-H: [CH2]C(Br)CC(=O)O + [H] | 100.3
C-H: C[C](Br)CC(=O)O + [H] | 98.4
C-H: CC(Br)[CH]C(=O)O + [H] | 93.6
C-C: [CH3] + O=C(O)C[CH]Br | 90.3
C-C: [CH2]C(C)Br + O=[C]O | 90.1
C-C: C[CH]Br + [CH2]C(=O)O | 84.8
C-Br: C[CH]CC(=O)O + [Br] | 70.5